Computed proton affinities (isolated molecules, 298.15 K, ±2 kJ/mol)

**C=CC(N=C=O)c1ccc(N)cc1**

| ion formed | atom | proton affinity (kJ/mol) |
| --- | --- | --- |
| C=CC(N=C=O)c1ccc([NH3+])cc1 | N | 875.1 |
| C=CC(N=C=[OH+])c1ccc(N)cc1 | O | 758.8 |

**C=CC(N=C=O)c1ccc(OC)cc1**

| ion formed | atom | proton affinity (kJ/mol) |
| --- | --- | --- |
| C=CC([NH+]=C=O)c1ccc(OC)cc1 | N | 825.1 |
| C=CC(N=C=O)c1ccc([OH+]C)cc1 | O | 773.7 |
| C=CC(N=C=[OH+])c1ccc(OC)cc1 | O | 753.1 |

**C=CC(N=C=O)c1ccc([N+](=O)[O-])cc1**

| ion formed | atom | proton affinity (kJ/mol) |
| --- | --- | --- |
| C=CC([NH+]=C=O)c1ccc([N+](=O)[O-])cc1 | N | 779.3 |
| C=CC(N=C=[OH+])c1ccc([N+](=O)[O-])cc1 | O | 716.6 |

**C=CC(N=C=O)c1ccco1**

| ion formed | atom | proton affinity (kJ/mol) |
| --- | --- | --- |
| C=CC([NH+]=C=O)c1ccco1 | N | 810.9 |
| C=CC(N=C=[OH+])c1ccco1 | O | 741.8 |

**C=CC(N=C=O)c1cccs1**

| ion formed | atom | proton affinity (kJ/mol) |
| --- | --- | --- |
| C=CC([NH+]=C=O)c1cccs1 | N | 809.4 |
| C=CC(N=C=[OH+])c1cccs1 | O | 739.2 |